Calculated positions (Å), a molecule relaxed and distorted. Atoms in the order of the SMILES, hydrogens last

C=C/C=C(/C(=O)C(C)C)[Si](C)(C)C:

5.66 eV higher:
atom x y z
C1 -0.46 -3.26 2.35
C2 -0.32 -2.44 1.28
C3 -0.07 -1.00 1.32
C4 0.29 -0.29 0.41
C5 0.58 1.28 0.79
O6 1.44 1.78 0.28
C7 -0.49 2.02 1.32
C8 -1.69 2.12 0.40
C9 -0.18 3.34 1.86
Si10 0.78 -0.76 -1.48
C11 0.91 0.70 -2.41
C12 2.27 -1.77 -1.47
C13 -0.81 -1.67 -2.16
H14 -0.63 -4.29 2.37
H15 -0.86 -2.83 3.37
H16 0.01 -2.93 0.32
H17 -0.25 -0.49 2.29
H18 -0.97 1.46 2.23
H19 -1.43 2.79 -0.45
H20 -2.57 2.80 0.85
H21 -2.01 1.27 -0.02
H22 0.27 4.08 1.00
H23 -0.89 3.88 2.43
H24 0.75 3.23 2.60
H25 -0.04 1.46 -2.55
H26 1.87 1.30 -2.34
H27 0.95 0.51 -3.66
H28 3.00 -1.06 -1.09
H29 2.43 -2.06 -2.34
H30 2.18 -2.61 -0.80
H31 -0.97 -2.67 -1.59
H32 -1.59 -1.13 -2.08
H33 -0.56 -1.99 -3.18

Relaxed:
atom x y z
C1 -0.57 -3.20 2.37
C2 -0.22 -2.46 1.30
C3 -0.11 -1.02 1.35
C4 0.25 -0.21 0.33
C5 0.47 1.24 0.64
O6 1.50 1.78 0.27
C7 -0.62 2.01 1.36
C8 -1.78 2.19 0.38
C9 -0.11 3.35 1.88
Si10 0.66 -0.77 -1.43
C11 0.83 0.72 -2.53
C12 2.24 -1.76 -1.43
C13 -0.77 -1.78 -2.10
H14 -0.64 -4.27 2.32
H15 -0.79 -2.72 3.32
H16 0.01 -2.96 0.37
H17 -0.31 -0.59 2.33
H18 -0.98 1.40 2.19
H19 -1.46 2.79 -0.47
H20 -2.61 2.72 0.87
H21 -2.16 1.24 0.02
H22 0.24 3.96 1.05
H23 -0.91 3.88 2.39
H24 0.72 3.21 2.56
H25 -0.06 1.35 -2.49
H26 1.69 1.33 -2.25
H27 0.96 0.40 -3.57
H28 3.06 -1.14 -1.06
H29 2.49 -2.09 -2.44
H30 2.18 -2.64 -0.79
H31 -0.97 -2.69 -1.53
H32 -1.68 -1.19 -2.11
H33 -0.56 -2.07 -3.13